Conformers, computed (isolated molecules, atoms numbered as in the SMILES, hydrogens last, ±0.004 eV)

C=CCC(=O)O/N=C/SC:

conformer,shape,ΔE (eV)
1,C1-C2-C3-C4 132°; C2-C3-C4-O5 25°; C3-C4-O6-N7 -174°; C4-O6-N7-C8 -170°; N7-C8-S9-C10 0°,0.000
2,C1-C2-C3-C4 128°; C2-C3-C4-O5 14°; C3-C4-O6-N7 -179°; C4-O6-N7-C8 179°; N7-C8-S9-C10 0°,0.001
3,C1-C2-C3-C4 -127°; C2-C3-C4-O5 -52°; C3-C4-O6-N7 179°; C4-O6-N7-C8 177°; N7-C8-S9-C10 0°,0.005
4,C1-C2-C3-C4 -116°; C2-C3-C4-O5 112°; C3-C4-O6-N7 177°; C4-O6-N7-C8 178°; N7-C8-S9-C10 0°,0.016
5,C1-C2-C3-C4 -127°; C2-C3-C4-O5 -2°; C3-C4-O6-N7 1°; C4-O6-N7-C8 -179°; N7-C8-S9-C10 0°,0.031

C=CCC(=O)O/N=C\SC:

conformer,shape,ΔE (eV)
1,C1-C2-C3-C4 128°; C2-C3-C4-O5 21°; C3-C4-O6-N7 -177°; C4-O6-N7-C8 -178°; N7-C8-S9-C10 180°,0.000
2,C1-C2-C3-C4 131°; C2-C3-C4-O5 26°; C3-C4-O6-N7 -175°; C4-O6-N7-C8 -173°; N7-C8-S9-C10 179°,0.001
3,C1-C2-C3-C4 -128°; C2-C3-C4-O5 -12°; C3-C4-O6-N7 178°; C4-O6-N7-C8 180°; N7-C8-S9-C10 -180°,0.001
4,C1-C2-C3-C4 128°; C2-C3-C4-O5 2°; C3-C4-O6-N7 0°; C4-O6-N7-C8 179°; N7-C8-S9-C10 -179°,0.009
5,C1-C2-C3-C4 -121°; C2-C3-C4-O5 -72°; C3-C4-O6-N7 -178°; C4-O6-N7-C8 177°; N7-C8-S9-C10 -180°,0.013

C[Si](C)(C)[C@H](NC(F)F)C(=O)O:

conformer,shape,ΔE (eV)
1,C1-Si2-C5-N6 55°; Si2-C5-N6-C7 146°; C5-N6-C7-F8 47°; Si2-C5-C10-O11 95°; C5-C10-O12-H25 177°,0.000
2,C1-Si2-C5-N6 -46°; Si2-C5-N6-C7 149°; C5-N6-C7-F8 175°; Si2-C5-C10-O11 -71°; C5-C10-O12-H25 3°; hydrogen bond O12-H···N6 1.99 Å,0.074
3,C1-Si2-C5-N6 169°; Si2-C5-N6-C7 161°; C5-N6-C7-F8 -179°; Si2-C5-C10-O11 -90°; C5-C10-O12-H25 -179°,0.084
4,C1-Si2-C5-N6 54°; Si2-C5-N6-C7 166°; C5-N6-C7-F8 -70°; Si2-C5-C10-O11 -77°; C5-C10-O12-H25 -177°,0.126

CC(=O)N/C=C/N(C)Cc1ccc(C)cc1:

conformer,shape,ΔE (eV)
1,C1-C2-N4-C5 -179°; C2-N4-C5-C6 179°; C5-C6-N7-C8 7°; C6-N7-C9-C10 160°; N7-C9-C10-C11 -47°,0.000
2,C1-C2-N4-C5 179°; C2-N4-C5-C6 179°; C5-C6-N7-C8 6°; C6-N7-C9-C10 161°; N7-C9-C10-C11 128°,0.001
3,C1-C2-N4-C5 -179°; C2-N4-C5-C6 179°; C5-C6-N7-C8 7°; C6-N7-C9-C10 59°; N7-C9-C10-C11 -129°,0.004
4,C1-C2-N4-C5 -180°; C2-N4-C5-C6 177°; C5-C6-N7-C8 6°; C6-N7-C9-C10 -86°; N7-C9-C10-C11 48°,0.026

CC(=O)N/C=C\N(C)Cc1ccc(C)cc1:

conformer,shape,ΔE (eV)
1,C1-C2-N4-C5 175°; C2-N4-C5-C6 -172°; C5-C6-N7-C8 -140°; C6-N7-C9-C10 -72°; N7-C9-C10-C11 -79°,0.000
2,C1-C2-N4-C5 178°; C2-N4-C5-C6 -172°; C5-C6-N7-C8 -140°; C6-N7-C9-C10 -72°; N7-C9-C10-C11 -80°,0.002
3,C1-C2-N4-C5 -174°; C2-N4-C5-C6 -179°; C5-C6-N7-C8 -150°; C6-N7-C9-C10 -165°; N7-C9-C10-C11 40°,0.086
4,C1-C2-N4-C5 -177°; C2-N4-C5-C6 -178°; C5-C6-N7-C8 -153°; C6-N7-C9-C10 -160°; N7-C9-C10-C11 -153°,0.087
5,C1-C2-N4-C5 178°; C2-N4-C5-C6 174°; C5-C6-N7-C8 165°; C6-N7-C9-C10 118°; N7-C9-C10-C11 -165°,0.101

CCOc1ccc(B(O)O)cc1S(=O)(=O)CNC:

conformer,shape,ΔE (eV)
1,C1-C2-O3-C4 176°; C2-O3-C4-C5 8°; C6-C7-B8-O9 -179°; C7-B8-O9-H26 1°; C7-B8-O10-H27 -180°,0.000
2,C1-C2-O3-C4 -167°; C2-O3-C4-C5 -57°; C6-C7-B8-O9 176°; C7-B8-O9-H26 -2°; C7-B8-O10-H27 180°,0.026
3,C1-C2-O3-C4 -173°; C2-O3-C4-C5 -13°; C6-C7-B8-O9 0°; C7-B8-O9-H26 180°; C7-B8-O10-H27 -180°,0.152
4,C1-C2-O3-C4 -82°; C2-O3-C4-C5 1°; C6-C7-B8-O9 1°; C7-B8-O9-H26 -180°; C7-B8-O10-H27 180°,0.153